**Computed acidities (isolated molecules, 298.15 K, machine-learned potential, ±0.02 eV)**

**CN(C)C(CO)CO**

| ion formed | atom | deprotonation enthalpy (eV) |
| --- | --- | --- |
| CN(C)C(C[O-])CO | O | 15.656 |

**SCSCCl**

| ion formed | atom | deprotonation enthalpy (eV) |
| --- | --- | --- |
| [S-]CSCCl | S | 14.740 |

**COC(=O)c1cccc(S(=O)(=O)NCC(=O)O)c1**

| ion formed | atom | deprotonation enthalpy (eV) |
| --- | --- | --- |
| COC(=O)c1cccc(S(=O)(=O)NCC(=O)[O-])c1 | O | 14.006 |
| COC(=O)c1cccc(S(=O)(=O)[N-]CC(=O)O)c1 | N | 14.142 |
| COC(=O)c1cccc(S(=O)(=O)N[CH-]C(=O)O)c1 | C | 14.993 |

**FC(F)C1c2cn[nH]c2CCC1Cc1cnsn1**

| ion formed | atom | deprotonation enthalpy (eV) |
| --- | --- | --- |
| FC(F)C1c2cn[n-]c2CCC1Cc1cnsn1 | N | 14.913 |

**NCc1ccnc(C2CC2)n1**

| ion formed | atom | deprotonation enthalpy (eV) |
| --- | --- | --- |
| [NH-]Cc1ccnc(C2CC2)n1 | N | 16.640 |